## Computed isomers (gas phase, 298.15 K)

### C18H21F3O2S (±0.015 eV)

isomer	enthalpy above the lowest of these (eV)
C#C/C=C/[C@]1(C#C)C[C@H](C(F)(F)F)[C@H]1CS[C@@H]1CC[C@@H](O)COC1	0.000
C#C/C=C/[C@]1(C#C)C[C@@H](C(F)(F)F)[C@@H]1CS[C@@H]1CC[C@@H](O)COC1	0.075
C#C/C=C/[C@]1(C#C)C[C@H](C(F)(F)F)[C@@H]1CS[C@H]1CC[C@H](O)COC1	0.143
C#C/C=C/[C@]1(C#C)C[C@@H](C(F)(F)F)[C@H]1CS[C@@H]1CC[C@@H](O)COC1	0.167

### C4H6N4O (±0.018 eV)

isomer	enthalpy above the lowest of these (eV)
Cc1nncn1C(N)=O	0.000
CC(=O)Nc1c[nH]nn1	0.615
Nc1ncc(/C=N\O)[nH]1	1.394
N[C@H](O)c1cncnn1	1.431

### C14H9F3S (±0.03 eV)

isomer	enthalpy above the lowest of these (eV)
C#CCc1ccc(-c2ccc(C(F)(F)F)cc2)s1	0.000
FC(F)(F)c1ccc(C2=C[C@H]2c2cccs2)cc1	0.585

### C7H11NO (±0.008 eV)

isomer	enthalpy above the lowest of these (eV)
C=C(C)/C=C/C(=O)CN	0.000
C=C(C)/C=C\C(=O)CN	0.276

### C16H27BrN2S (±0.013 eV)

isomer	enthalpy above the lowest of these (eV)
CC(C)(C)[C@H]1C[C@H](/N=C/[C@@]2(Br)CCCS2)[C@H]2CNC[C@H]21	0.000
CC(C)(C)[C@H]1C[C@H](/N=C\[C@]2(Br)CCCS2)[C@H]2CNC[C@H]21	0.194
CC(C)(C)[C@H]1C[C@H](/N=C/[C@]2(Br)CCCS2)[C@H]2CNC[C@@H]21	0.283
CC(C)(C)[C@H]1C[C@H](/N=C\[C@]2(Br)CCCS2)[C@@H]2CNC[C@H]21	0.656

### C10H12N2O3 (±0.011 eV)

isomer	enthalpy above the lowest of these (eV)
CO/C(C)=N/Cc1ccc([N+](=O)[O-])cc1	0.000
CO/C(C)=N\Cc1ccc([N+](=O)[O-])cc1	0.158

### C14H23NO4S2 (±0.013 eV)

isomer	enthalpy above the lowest of these (eV)
O=[N+]([O-])[C@H]1CCC[C@H]2CCC[C@H]2[C@@H]1S(=O)(=O)[C@@H]1CCCS1	0.000
O=[N+]([O-])[C@H]1CCC[C@H]2CCC[C@@H]2[C@@H]1S(=O)(=O)[C@H]1CCCS1	0.025
O=[N+]([O-])[C@H]1CCC[C@H]2CCC[C@@H]2[C@H]1S(=O)(=O)[C@H]1CCCS1	0.115
O=[N+]([O-])[C@H]1CCC[C@@H]2CCC[C@H]2[C@H]1S(=O)(=O)[C@H]1CCCS1	0.205

### C8H11F3O2S (±0.01 eV)

isomer	enthalpy above the lowest of these (eV)
C=C[C@H](OC/C=C/OC(F)(F)F)SC	0.000
C=C[C@H](OC/C=C\OC(F)(F)F)SC	0.066